Enthalpies of homolysis of C[Si](C)(C)C=NC(=O)CC1CCC1, calculated (isolated molecules, 298.15 K, machine-learned potential, ±0.02 eV):

bond	radicals formed	enthalpy of homolysis (eV)
C-Si	methyl radical, [CH3] + C[Si](C)C=NC(=O)CC1CCC1	3.934
C-Si	C[Si](C)C + [CH]=NC(=O)CC1CCC1	3.808
C-N	C[Si](C)(C)C=[N] + O=[C]CC1CCC1	3.003
C-C	C[Si](C)(C)C=N[C]=O + [CH2]C1CCC1	2.873
C-C	[CH2]C(=O)N=C[Si](C)(C)C + [CH]1CCC1	3.726
C-H	[CH2][Si](C)(C)C=NC(=O)CC1CCC1 + hydrogen atom, [H]	4.362
C-H	C[Si](C)(C)[C]=NC(=O)CC1CCC1 + hydrogen atom, [H]	3.867
C-H	C[Si](C)(C)C=NC(=O)[CH]C1CCC1 + hydrogen atom, [H]	3.975
C-H	C[Si](C)(C)C=NC(=O)C[C]1CCC1 + hydrogen atom, [H]	4.256
C-H	C[Si](C)(C)C=NC(=O)CC1[CH]CC1 + hydrogen atom, [H]	4.366
C-H	C[Si](C)(C)C=NC(=O)CC1C[CH]C1 + hydrogen atom, [H]	4.343